**Calculated reaction energies (isolated molecules, 298.15 K, ±2 kJ/mol)**

reaction,reaction enthalpy (kJ/mol),Gibbs energy of reaction (kJ/mol)
C=CC(O)C(N)=O + Cl = CC(Cl)C(O)C(N)=O,-79.3,-32.2
C=CC(O)C(N)=O + Br = CC(Br)C(O)C(N)=O,-86.2,-39.0
C=CC(O)C(N)=O = C=CC(=O)C(N)=O + [H][H],67.6,30.1
C=CC(O)C(N)=O + BrBr = NC(=O)C(O)C(Br)CBr,-124.9,-76.7
C=CC(O)C(N)=O + C=CC=C = NC(=O)C(O)C1CC=CCC1,-168.2,-107.3
C=CC(O)C(N)=O + Br = NC(=O)C(O)CCBr,-75.2,-30.8
C=CC(O)C(N)=O + [H][H] = CCC(O)C(N)=O,-128.7,-93.5
C=CC(O)C(N)=O + C = C=C + CC(O)C(N)=O,20.0,14.4
NCC(O)CC(N)=O + ClCl = NCC(O)(Cl)CC(N)=O + Cl,-148.9,-145.3
NCC(O)CC(N)=O + ClCl = NCC(O)C(Cl)C(N)=O + Cl,-111.9,-109.4
NCC(O)CC(N)=O = NCC=CC(N)=O + O,58.5,7.0
NCC(O)CC(N)=O + C = CC(N)=O + CC(O)CN,19.3,3.3
NCC(O)CC(N)=O = NC=CCC(N)=O + O,32.9,-15.6
NCC(O)CC(N)=O + O = N + NCC(O)CC(=O)O,7.7,7.3
NCC(O)CC(N)=O + C = CCC(N)=O + NCCO,38.2,23.1
NCC(O)CC(N)=O = NCC(=O)CC(N)=O + [H][H],72.3,31.4
O=CC(=O)CCO = C=CC(=O)C=O + O,41.3,-6.1
O=CC(=O)CCO + C#N = N#CC(O)C(=O)CCO,-69.1,-22.2
O=CC(=O)CCO = O=CCC(=O)C=O + [H][H],85.1,46.9
O=CC(=O)CCO + [H][H] = O=CC(O)CCO,-83.5,-45.2
O=CC(=O)CCO + C = CCCO + O=CC=O,52.8,44.6
O=CC(=O)CCO + NO = O=C(C=NO)CCO + O,-73.5,-66.1
O=CC(=O)CCO + NO = O=CC(CCO)=NO + O,-61.4,-52.7
O=CC(=O)CCO + ClCl = O=CC(=O)C(Cl)CO + Cl,-107.9,-105.5